## Computed isomers (gas phase, 298.15 K)

### C10H11NO3 (±0.03 eV)

isomer                    ΔH relative to the lowest isomer listed (eV)
Nc1ccc(COC(=O)/C=C\O)cc1  0.000
O=C(O)C/C=C(\O)Cc1ccncc1  0.054
O=C(/C=C/c1ccncc1)OCCO    0.701
COCOC(=O)/C=C/c1ccncc1    1.032

### C7H11NO (±0.008 eV)

isomer                  ΔH relative to the lowest isomer listed (eV)
CC#C[C@@H]1N[C@H]1CCO   0.000
CC#C[C@@H]1N[C@@H]1CCO  0.067

### C19H21NOS (±0.014 eV)

isomer                                                      ΔH relative to the lowest isomer listed (eV)
C#C[C@@H]1SC[C@@H]2CCC[C@@H](C(=O)Nc3ccc4c(c3)CC4)[C@H]21   0.000
C#C[C@@H]1SC[C@@H]2CCC[C@@H](C(=O)Nc3ccc4c(c3)CC4)[C@@H]21  0.050
C#C[C@@H]1SC[C@@H]2CCC[C@H](C(=O)Nc3ccc4c(c3)CC4)[C@H]21    0.059
C#C[C@@H]1SC[C@@H]2CCC[C@H](C(=O)Nc3ccc4c(c3)CC4)[C@@H]21   0.172

### C8H12F3NO (±0.02 eV)

isomer                             ΔH relative to the lowest isomer listed (eV)
NC(=O)[C@H]1CC[C@H](C(F)(F)F)CC1   0.000
CC(=O)N1CCC[C@@H](C(F)(F)F)C1      0.494
CC(=O)[C@@H]1CCC[C@H](C(F)(F)F)N1  1.008
O=C(CC(F)(F)F)NCC1CCC1             1.412
C=C(C)CN(C)C(=O)CC(F)(F)F          1.414
CN(CC(F)(F)F)C(=O)CC1CC1           1.840
C=C[C@@H](N/C=C/CC)OC(F)(F)F       2.358
C=CC/C=C/N(C)COC(F)(F)F            2.621

### C11H11ClO (±0.01 eV)

isomer                    ΔH relative to the lowest isomer listed (eV)
C=C(/C=C/c1ccc(Cl)cc1)OC  0.000
C=C(/C=C\c1ccc(Cl)cc1)OC  0.225

### C13H16N4O (±0.03 eV)

isomer                                ΔH relative to the lowest isomer listed (eV)
Cc1cnc(C(N)=O)c2cc(C(C)(C)C)nnc12     0.000
CN(C)c1cccc2cnc(C(N)=O)c(CN)c12       0.035
CC(C)(C)c1ncncc1OCc1ccncn1            0.765
c1ccc2c(c1)CCC[C@@H](COc1nn[nH]n1)C2  1.455
C[C@@H](c1cccc2ncnnc12)[C@H]1CCOCN1   1.480

### C9H16OSi (±0.009 eV)

isomer                       ΔH relative to the lowest isomer listed (eV)
C=C(/C=C/C(C)=O)[Si](C)(C)C  0.000
C=C(/C=C\C(C)=O)[Si](C)(C)C  0.222

### C12H16N2O4S2 (±0.04 eV)

isomer                                                 ΔH relative to the lowest isomer listed (eV)
CS(=O)(=O)c1cc(S)ccc1C(=O)N[C@@H]1CCOCN1               0.000
O=S(=O)(N[C@@H]1CCOC1)[C@H]1CC[C@@H]2Oc3nscc3[C@@H]21  0.724
CS(=O)(=O)[C@@H]1CCC[C@H](SCCc2coc(C#N)n2)O1           1.107